Calculated enthalpies of isomers (isolated molecules, 298.15 K)

C13H12N2O (±0.011 eV):

isomer: enthalpy above the lowest of these (eV)
C#CC/N=C(\Cc1ccc(C#N)cc1)OC: 0.000
C#CC/N=C(/Cc1ccc(C#N)cc1)OC: 0.169

C11H21NSi (±0.01 eV):

C[Si](C)(C)[C@@H]1C[C@@H]1/N=C/C1CCC1: 0.000
C[Si](C)(C)[C@@H]1C[C@H]1/N=C/C1CCC1: 0.035
C[Si](C)(C)[C@@H]1C[C@H]1/N=C\C1CCC1: 0.144
C[Si](C)(C)[C@@H]1C[C@@H]1/N=C\C1CCC1: 0.147

C10H6N6 (±0.03 eV):

N#Cc1cnc(/C=N/c2ccnnc2)cn1: 0.000
C#Cc1ncnnc1/N=C/c1cccnn1: 2.187

C13H11NO2 (±0.011 eV):

C=C/C=C/C(=O)OCc1ccc(C#N)cc1: 0.000
C=C/C=C\C(=O)OCc1ccc(C#N)cc1: 0.068

C7H7N3 (±0.02 eV):

N#Cc1cc(CN)ccn1: 0.000
C=C(C)c1cc(C#N)[nH]n1: 0.643
N#Cc1cc(C2CC2)[nH]n1: 1.090
C#Cc1ccnc(CN)n1: 1.435
C#Cc1nccc(CN)n1: 1.498
C=C[C@@H]1Cc2ncnnc21: 2.507

C9H14N2OS (±0.02 eV):

CC(=O)c1nsc(CC(C)(C)C)n1: 0.000
N#CCS[C@@H]1C[C@H]2CCCN[C@H]2O1: 0.778